**Calculated conformers (isolated molecules, atoms numbered as in the SMILES, hydrogens last, ±0.004 eV)**

CC(=O)N(CN1CC[C@H]2[C@H](NN)N[C@@H](F)SC[C@H]21)B(O)O

| conformer | shape | energy above the lowest (eV) |
| --- | --- | --- |
| 1 | C1-C2-N4-C5 6°; C2-N4-C5-N6 -136°; N4-C5-N6-C7 -163°; C9-C10-N11-N12 -72°; C10-N11-N12-H34 -83°; hydrogen bond O20-H···N6 1.84 Å; hydrogen bond O21-H···O3 1.77 Å | 0.000 |
| 2 | C1-C2-N4-C5 -4°; C2-N4-C5-N6 -75°; N4-C5-N6-C7 -71°; C9-C10-N11-N12 -47°; C10-N11-N12-H34 -79°; hydrogen bond O20-H···O3 1.76 Å | 0.014 |
| 3 | C1-C2-N4-C5 178°; C2-N4-C5-N6 127°; N4-C5-N6-C7 164°; C9-C10-N11-N12 -69°; C10-N11-N12-H34 -90°; hydrogen bond O21-H···N6 1.80 Å | 0.045 |
| 4 | C1-C2-N4-C5 171°; C2-N4-C5-N6 -76°; N4-C5-N6-C7 -86°; C9-C10-N11-N12 173°; C10-N11-N12-H34 -94° | 0.383 |
| 5 | C1-C2-N4-C5 -178°; C2-N4-C5-N6 -88°; N4-C5-N6-C7 -82°; C9-C10-N11-N12 -72°; C10-N11-N12-H34 -79° | 0.393 |

CC(=O)N(CN1CC[C@H]2[C@H](NN)N[C@@H](F)SC[C@@H]21)B(O)O

| conformer | shape | energy above the lowest (eV) |
| --- | --- | --- |
| 1 | C1-C2-N4-C5 -178°; C2-N4-C5-N6 -116°; N4-C5-N6-C7 68°; C9-C10-N11-N12 171°; C10-N11-N12-H34 74°; hydrogen bond O20-H···N6 1.85 Å | 0.000 |
| 2 | C1-C2-N4-C5 3°; C2-N4-C5-N6 75°; N4-C5-N6-C7 69°; C9-C10-N11-N12 -53°; C10-N11-N12-H34 -146°; hydrogen bond O21-H···O3 1.76 Å | 0.174 |
| 3 | C1-C2-N4-C5 -178°; C2-N4-C5-N6 -103°; N4-C5-N6-C7 78°; C9-C10-N11-N12 -69°; C10-N11-N12-H34 153° | 0.286 |
| 4 | C1-C2-N4-C5 178°; C2-N4-C5-N6 99°; N4-C5-N6-C7 162°; C9-C10-N11-N12 67°; C10-N11-N12-H34 -155° | 0.541 |
| 5 | C1-C2-N4-C5 178°; C2-N4-C5-N6 -98°; N4-C5-N6-C7 -75°; C9-C10-N11-N12 -61°; C10-N11-N12-H34 -154° | 0.570 |

O/N=C/c1ccccc1O

| conformer | shape | energy above the lowest (eV) |
| --- | --- | --- |
| 1 | H11-O1-N2-C3 -179°; N2-C3-C4-C5 -180°; C8-C9-O10-H17 -180°; hydrogen bond O10-H···N2 1.82 Å | 0.000 |
| 2 | H11-O1-N2-C3 180°; N2-C3-C4-C5 1°; C8-C9-O10-H17 0° | 0.268 |

O/N=C\c1ccccc1O

| conformer | shape | energy above the lowest (eV) |
| --- | --- | --- |
| 1 | H11-O1-N2-C3 180°; N2-C3-C4-C5 145°; C8-C9-O10-H17 -155°; hydrogen bond O10-H···O1 1.73 Å | 0.000 |
| 2 | H11-O1-N2-C3 -179°; N2-C3-C4-C5 -12°; C8-C9-O10-H17 -1° | 0.139 |
| 3 | H11-O1-N2-C3 -178°; N2-C3-C4-C5 -40°; C8-C9-O10-H17 166° | 0.188 |